Deprotonation enthalpies (computed, gas phase, 298.15 K, ±0.5 kcal/mol)

COc1ccc(CSCCO)cc1:

ion formed            atom  deprotonation enthalpy (kcal/mol)
COc1ccc(CSCC[O-])cc1  O     365.3

COc1ccc(CSCc2ccc(N)cc2)cc1:

ion formed                      atom  deprotonation enthalpy (kcal/mol)
COc1ccc(CSCc2ccc([NH-])cc2)cc1  N     361.4

CS(=O)(=O)CSCC#N:

ion formed             atom  deprotonation enthalpy (kcal/mol)
CS(=O)(=O)CS[CH-]C#N   C     342.5
CS(=O)(=O)[CH-]SCC#N   C     342.5
[CH2-]S(=O)(=O)CSCC#N  C     354.4

CS(=O)(=O)CSCC(=O)O:

ion formed                atom  deprotonation enthalpy (kcal/mol)
CS(=O)(=O)CSCC(=O)[O-]    O     329.9
CS(=O)(=O)CS[CH-]C(=O)O   C     342.5
CS(=O)(=O)[CH-]SCC(=O)O   C     342.9
[CH2-]S(=O)(=O)CSCC(=O)O  C     348.3

CS(=O)(=O)CSCC(N)=O:

ion formed                atom  deprotonation enthalpy (kcal/mol)
CS(=O)(=O)CSCC([NH-])=O   N     343.3
CS(=O)(=O)[CH-]SCC(N)=O   C     343.7
CS(=O)(=O)CS[CH-]C(N)=O   C     349.0
[CH2-]S(=O)(=O)CSCC(N)=O  C     352.9

CS(=O)(=O)CSCCCO:

ion formed             atom  deprotonation enthalpy (kcal/mol)
CS(=O)(=O)[CH-]SCCCO   C     348.5
CS(=O)(=O)CSCCC[O-]    O     353.7
[CH2-]S(=O)(=O)CSCCCO  C     355.2

CS(=O)(=O)CSCCN:

ion formed            atom  deprotonation enthalpy (kcal/mol)
CS(=O)(=O)[CH-]SCCN   C     351.2
[CH2-]S(=O)(=O)CSCCN  C     361.9

CS(=O)(=O)CSCCO:

ion formed            atom  deprotonation enthalpy (kcal/mol)
CS(=O)(=O)[CH-]SCCO   C     348.3
CS(=O)(=O)CSCC[O-]    O     354.7
[CH2-]S(=O)(=O)CSCCO  C     357.3

CS(=O)(=O)CSCCl:

ion formed            atom  deprotonation enthalpy (kcal/mol)
CS(=O)(=O)[CH-]SCCl   C     348.1
[CH2-]S(=O)(=O)CSCCl  C     357.8